Conformers (computed, gas phase, atoms numbered as in the SMILES, hydrogens last, ±0.1 kcal/mol)

CC(=O)[C@@H]1C[C@@H](C2CC2)C(=O)O1

conformer: shape | ΔE (kcal/mol)
1: C1-C2-C4-C5 97°; C5-C6-C7-C8 86° | 0.00
2: C1-C2-C4-C5 138°; C5-C6-C7-C8 -87° | 0.25
3: C1-C2-C4-C5 98°; C5-C6-C7-C8 -94° | 0.43
4: C1-C2-C4-C5 -93°; C5-C6-C7-C8 -157° | 1.49
5: C1-C2-C4-C5 -92°; C5-C6-C7-C8 158° | 1.81

O=C=C(CCCO)c1ccc(Cl)cc1

1: C2-C3-C4-C5 106°; C3-C4-C5-C6 -59°; C4-C5-C6-O7 -56°; C5-C6-O7-H21 178°; C2-C3-C8-C9 -7° | 0.00
2: C2-C3-C4-C5 108°; C3-C4-C5-C6 163°; C4-C5-C6-O7 -66°; C5-C6-O7-H21 178°; C2-C3-C8-C9 174° | 0.49
3: C2-C3-C4-C5 110°; C3-C4-C5-C6 -62°; C4-C5-C6-O7 -56°; C5-C6-O7-H21 -71°; C2-C3-C8-C9 169° | 0.73
4: C2-C3-C4-C5 109°; C3-C4-C5-C6 174°; C4-C5-C6-O7 61°; C5-C6-O7-H21 179°; C2-C3-C8-C9 -9° | 0.96

C=CO[C@@H](/C=C/N(C)C)S(C)(=O)=O

1: C1-C2-O3-C4 -176°; C2-O3-C4-C5 155°; O3-C4-C5-C6 -4°; C5-C6-N7-C8 -150°; O3-C4-S10-C11 -57° | 0.00
2: C1-C2-O3-C4 -2°; C2-O3-C4-C5 80°; O3-C4-C5-C6 -140°; C5-C6-N7-C8 152°; O3-C4-S10-C11 50° | 0.08
3: C1-C2-O3-C4 -13°; C2-O3-C4-C5 91°; O3-C4-C5-C6 -2°; C5-C6-N7-C8 -11°; O3-C4-S10-C11 -57° | 0.49
4: C1-C2-O3-C4 17°; C2-O3-C4-C5 143°; O3-C4-C5-C6 3°; C5-C6-N7-C8 149°; O3-C4-S10-C11 -56° | 0.58
5: C1-C2-O3-C4 177°; C2-O3-C4-C5 -50°; O3-C4-C5-C6 -120°; C5-C6-N7-C8 -7°; O3-C4-S10-C11 40° | 0.68

C/C(N)=C\c1ccc(F)cc1

1: C1-C2-N3-H15 168°; C2-C4-C5-C6 -141° | 0.00
2: C1-C2-N3-H15 -33°; C2-C4-C5-C6 -138° | 0.29